# Calculated conformers (isolated molecules, atoms numbered as in the SMILES, hydrogens last, ±0.4 kJ/mol)

## C#CCO/C=C\C1CCC1

| conformer | shape | energy above the lowest (kJ/mol) |
| --- | --- | --- |
| 1 | C2-C3-O4-C5 68°; C3-O4-C5-C6 178°; C5-C6-C7-C8 -128° | 0.00 |
| 2 | C2-C3-O4-C5 -66°; C3-O4-C5-C6 -171°; C5-C6-C7-C8 -119° | 0.20 |
| 3 | C2-C3-O4-C5 175°; C3-O4-C5-C6 164°; C5-C6-C7-C8 -133° | 3.74 |
| 4 | C2-C3-O4-C5 66°; C3-O4-C5-C6 168°; C5-C6-C7-C8 -63° | 4.97 |
| 5 | C2-C3-O4-C5 66°; C3-O4-C5-C6 169°; C5-C6-C7-C8 54° | 5.49 |

## C#CCO/C=C/CCO

| conformer | shape | energy above the lowest (kJ/mol) |
| --- | --- | --- |
| 1 | C2-C3-O4-C5 70°; C3-O4-C5-C6 3°; C5-C6-C7-C8 110°; C6-C7-C8-O9 -61°; C7-C8-O9-H19 50° | 0.00 |
| 2 | C2-C3-O4-C5 72°; C3-O4-C5-C6 -2°; C5-C6-C7-C8 -108°; C6-C7-C8-O9 64°; C7-C8-O9-H19 -48° | 2.38 |
| 3 | C2-C3-O4-C5 -179°; C3-O4-C5-C6 0°; C5-C6-C7-C8 110°; C6-C7-C8-O9 -63°; C7-C8-O9-H19 49° | 3.92 |
| 4 | C2-C3-O4-C5 -62°; C3-O4-C5-C6 144°; C5-C6-C7-C8 102°; C6-C7-C8-O9 -62°; C7-C8-O9-H19 50° | 5.15 |
| 5 | C2-C3-O4-C5 74°; C3-O4-C5-C6 -3°; C5-C6-C7-C8 -113°; C6-C7-C8-O9 -176°; C7-C8-O9-H19 -178° | 8.51 |

## C#CCO/C=C\CCO

| conformer | shape | energy above the lowest (kJ/mol) |
| --- | --- | --- |
| 1 | C2-C3-O4-C5 66°; C3-O4-C5-C6 -146°; C5-C6-C7-C8 103°; C6-C7-C8-O9 -66°; C7-C8-O9-H19 46° | 0.00 |
| 2 | C2-C3-O4-C5 66°; C3-O4-C5-C6 168°; C5-C6-C7-C8 89°; C6-C7-C8-O9 -71°; C7-C8-O9-H19 36° | 3.96 |
| 3 | C2-C3-O4-C5 70°; C3-O4-C5-C6 -156°; C5-C6-C7-C8 6°; C6-C7-C8-O9 -71°; C7-C8-O9-H19 75° | 4.50 |
| 4 | C2-C3-O4-C5 68°; C3-O4-C5-C6 -169°; C5-C6-C7-C8 3°; C6-C7-C8-O9 -69°; C7-C8-O9-H19 75° | 4.63 |
| 5 | C2-C3-O4-C5 176°; C3-O4-C5-C6 162°; C5-C6-C7-C8 -3°; C6-C7-C8-O9 69°; C7-C8-O9-H19 -78° | 7.53 |

## C#CCO/C=C\c1ccccc1

| conformer | shape | energy above the lowest (kJ/mol) |
| --- | --- | --- |
| 1 | C2-C3-O4-C5 -67°; C3-O4-C5-C6 -179°; C5-C6-C7-C8 178° | 0.00 |
| 2 | C2-C3-O4-C5 64°; C3-O4-C5-C6 170°; C5-C6-C7-C8 3° | 0.17 |
| 3 | C2-C3-O4-C5 179°; C3-O4-C5-C6 176°; C5-C6-C7-C8 -179° | 3.27 |
| 4 | C2-C3-O4-C5 178°; C3-O4-C5-C6 2°; C5-C6-C7-C8 89° | 19.71 |

## C(=C/C1CC1)/OCC1CC1

| conformer | shape | energy above the lowest (kJ/mol) |
| --- | --- | --- |
| 1 | C1-C2-C3-C4 -146°; C2-C1-O6-C7 169°; C1-O6-C7-C8 176°; O6-C7-C8-C9 152° | 0.00 |
| 2 | C1-C2-C3-C4 -144°; C2-C1-O6-C7 -160°; C1-O6-C7-C8 76°; O6-C7-C8-C9 -90° | 0.11 |
| 3 | C1-C2-C3-C4 -147°; C2-C1-O6-C7 162°; C1-O6-C7-C8 -72°; O6-C7-C8-C9 -148° | 0.30 |
| 4 | C1-C2-C3-C4 -146°; C2-C1-O6-C7 175°; C1-O6-C7-C8 180°; O6-C7-C8-C9 36° | 1.84 |
| 5 | C1-C2-C3-C4 -51°; C2-C1-O6-C7 157°; C1-O6-C7-C8 -78°; O6-C7-C8-C9 88° | 6.51 |

## C(=C\C1CC1)/OCC1CC1

| conformer | shape | energy above the lowest (kJ/mol) |
| --- | --- | --- |
| 1 | C1-C2-C3-C4 102°; C2-C1-O6-C7 -1°; C1-O6-C7-C8 179°; O6-C7-C8-C9 -82° | 0.00 |
| 2 | C1-C2-C3-C4 101°; C2-C1-O6-C7 -1°; C1-O6-C7-C8 -179°; O6-C7-C8-C9 -36° | 2.46 |
| 3 | C1-C2-C3-C4 -101°; C2-C1-O6-C7 1°; C1-O6-C7-C8 78°; O6-C7-C8-C9 147° | 4.35 |
| 4 | C1-C2-C3-C4 -102°; C2-C1-O6-C7 -156°; C1-O6-C7-C8 73°; O6-C7-C8-C9 -90° | 7.02 |
| 5 | C1-C2-C3-C4 30°; C2-C1-O6-C7 159°; C1-O6-C7-C8 -71°; O6-C7-C8-C9 -78° | 8.27 |